## Computed bond dissociation enthalpy by substituent (isolated molecules, 298.15 K, from a machine-learned potential, ±0.02 eV)

substituent: molecule, product, bond dissociation enthalpy (eV)
amino: C=CCNC(=O)OCN, C=CC[N]C(=O)OCN + [H], 4.664
tert-butyl: C=CCNC(=O)OCC(C)(C)C, C=CC[N]C(=O)OCC(C)(C)C + [H], 4.664
ethyl: C=CCNC(=O)OCCC, C=CC[N]C(=O)OCCC + [H], 4.666
cyclopropyl: C=CCNC(=O)OCC1CC1, C=CC[N]C(=O)OCC1CC1 + [H], 4.672
aminomethyl: C=CCNC(=O)OCCN, C=CC[N]C(=O)OCCN + [H], 4.674
methoxycarbonyl: C=CCNC(=O)OCC(=O)OC, C=CC[N]C(=O)OCC(=O)OC + [H], 4.681
phenyl: C=CCNC(=O)OCc1ccccc1, C=CC[N]C(=O)OCc1ccccc1 + [H], 4.688
formyl: C=CCNC(=O)OCC=O, C=CC[N]C(=O)OCC=O + [H], 4.689
dimethylamino: C=CCNC(=O)OCN(C)C, C=CC[N]C(=O)OCN(C)C + [H], 4.693
H: C=CCNC(=O)OC, C=CC[N]C(=O)OC + [H], 4.697
ethynyl: C#CCOC(=O)NCC=C, C#CCOC(=O)[N]CC=C + [H], 4.702
acetyl: C=CCNC(=O)OCC(C)=O, C=CC[N]C(=O)OCC(C)=O + [H], 4.705
carboxy: C=CCNC(=O)OCC(=O)O, C=CC[N]C(=O)OCC(=O)O + [H], 4.710
mercapto: C=CCNC(=O)OCS, C=CC[N]C(=O)OCS + [H], 4.721
fluoro: C=CCNC(=O)OCF, C=CC[N]C(=O)OCF + [H], 4.730
cyano: C=CCNC(=O)OCC#N, C=CC[N]C(=O)OCC#N + [H], 4.730
carbamoyl: C=CCNC(=O)OCC(N)=O, C=CC[N]C(=O)OCC(N)=O + [H], 4.731
hydroxymethyl: C=CCNC(=O)OCCO, C=CC[N]C(=O)OCCO + [H], 4.740
hydroxy: C=CCNC(=O)OCO, C=CC[N]C(=O)OCO + [H], 4.753
nitro: C=CCNC(=O)OC[N+](=O)[O-], C=CC[N]C(=O)OC[N+](=O)[O-] + [H], 4.770

ethynyl: C#CCOC(=N)CC=C, C#C[CH]OC(=N)CC=C + [H], 3.788
phenyl: C=CCC(=N)OCc1ccccc1, C=CCC(=N)O[CH]c1ccccc1 + [H], 3.852
cyano: C=CCC(=N)OCC#N, C=CCC(=N)O[CH]C#N + [H], 3.910
trimethylsilyl: C=CCC(=N)OC[Si](C)(C)C, C=CCC(=N)O[CH][Si](C)(C)C + [H], 4.042
dimethylphosphino: C=CCC(=N)OCP(C)C, C=CCC(=N)O[CH]P(C)C + [H], 4.112
fluoromethyl: C=CCC(=N)OCCF, C=CCC(=N)O[CH]CF + [H], 4.221
H: C=CCC(=N)OC, [CH2]OC(=N)CC=C + [H], 4.300

amino: Cc1cccc(OCN)c1, Cc1[c]c(OCN)ccc1 + [H], 4.838
phenyl: Cc1cccc(OCc2ccccc2)c1, Cc1[c]c(OCc2ccccc2)ccc1 + [H], 4.866
formyl: Cc1cccc(OCC=O)c1, Cc1[c]c(OCC=O)ccc1 + [H], 4.868
cyano: Cc1cccc(OCC#N)c1, Cc1[c]c(OCC#N)ccc1 + [H], 4.869
methoxycarbonyl: COC(=O)COc1cccc(C)c1, COC(=O)COc1[c]c(C)ccc1 + [H], 4.872
cyclopropyl: Cc1cccc(OCC2CC2)c1, Cc1[c]c(OCC2CC2)ccc1 + [H], 4.875
nitro: Cc1cccc(OC[N+](=O)[O-])c1, Cc1[c]c(OC[N+](=O)[O-])ccc1 + [H], 4.876
vinyl: C=CCOc1cccc(C)c1, C=CCOc1[c]c(C)ccc1 + [H], 4.877
H: COc1cccc(C)c1, COc1[c]c(C)ccc1 + [H], 4.878
benzyl: Cc1cccc(OCCc2ccccc2)c1, Cc1[c]c(OCCc2ccccc2)ccc1 + [H], 4.878
ethyl: CCCOc1cccc(C)c1, CCCOc1[c]c(C)ccc1 + [H], 4.878
ethynyl: C#CCOc1cccc(C)c1, C#CCOc1[c]c(C)ccc1 + [H], 4.879
hydroxymethyl: Cc1cccc(OCCO)c1, Cc1[c]c(OCCO)ccc1 + [H], 4.880
hydroxy: Cc1cccc(OCO)c1, Cc1[c]c(OCO)ccc1 + [H], 4.881
tert-butyl: Cc1cccc(OCC(C)(C)C)c1, Cc1[c]c(OCC(C)(C)C)ccc1 + [H], 4.882
carbamoyl: Cc1cccc(OCC(N)=O)c1, Cc1[c]c(OCC(N)=O)ccc1 + [H], 4.888
chloro: Cc1cccc(OCCl)c1, Cc1[c]c(OCCl)ccc1 + [H], 4.888
acetamido: CC(=O)NCOc1cccc(C)c1, CC(=O)NCOc1[c]c(C)ccc1 + [H], 4.902
methoxy: COCOc1cccc(C)c1, COCOc1[c]c(C)ccc1 + [H], 4.905
fluoro: Cc1cccc(OCF)c1, Cc1[c]c(OCF)ccc1 + [H], 4.913